Proton affinities of O=CC1CCCO1, calculated (gas phase, 298.15 K, ±1.8 kJ/mol):

ion formed: atom; proton affinity (kJ/mol)
O=CC1CCC[OH+]1: O; 834.2
[OH+]=CC1CCCO1: O; 824.0